Relaxed molecules, calculated positions (Å). Atoms in no particular order

atom	x (Å)	y (Å)	z (Å)
O1	3.048	-2.264	0.130
H2	-0.697	-2.574	0.588
N3	-0.697	0.783	0.187
C4	0.566	0.865	-0.517
H5	-1.485	-0.838	-0.914
H6	-2.199	3.662	-0.799
H7	0.979	1.862	-0.384
C8	-1.411	2.928	-0.751
H9	-0.171	-1.378	1.788
C10	-1.260	-0.557	0.123
H11	0.429	0.692	-1.594
H12	-2.576	1.622	0.405
N13	0.968	-1.466	0.020
C14	-0.309	-1.571	0.720
H15	1.826	0.142	1.071
C16	-1.615	1.800	-0.060
H17	2.459	-0.141	-0.559
C18	1.560	-0.132	0.045
O19	1.395	-3.536	0.732
H20	-2.191	-0.571	0.689
H21	-0.484	3.155	-1.252
N22	1.866	-2.486	0.331

SMILES: C=CN1CCN([N+](=O)[O-])CC1

---

atom	x (Å)	y (Å)	z (Å)
C1	-3.145	-3.392	-0.782
C2	1.282	0.836	1.050
C3	0.214	-2.645	0.495
H4	0.542	0.807	-0.976
H5	0.945	4.222	-2.552
O6	-1.346	-1.486	-0.934
O7	1.955	-1.285	-0.444
C8	0.627	1.511	-0.148
O9	-1.894	-3.492	-0.086
H10	1.575	1.056	3.163
H11	-2.973	-3.302	-1.851
O12	0.666	-0.465	1.213
H13	-3.678	-4.306	-0.552
C14	0.518	3.342	-2.077
S15	1.633	2.886	-0.747
H16	-0.456	3.579	-1.653
H17	-0.359	1.901	0.110
H18	0.007	1.630	2.576
C19	1.070	1.573	2.349
H20	-3.699	-2.524	-0.433
H21	1.459	2.585	2.260
H22	2.341	0.679	0.848
O23	1.560	3.974	0.259
C24	-1.080	-2.446	-0.259
H25	0.739	-3.499	0.072
C26	1.064	-1.412	0.354
H27	0.451	2.525	-2.793
H28	-0.016	-2.850	1.538

SMILES: COC(=O)CC(=O)O[C@H](C)C[S@@](C)=O